Distorted molecules: computed positions (Å) and forces (kJ/mol/Å, ±0.9); atoms in the order of the SMILES, hydrogens last

# CC(C)COC(=O)Cc1ccc(N)cc1

Energy above the relaxed shape: 208.9 kJ/mol

Positions:
C1 -1.884 -0.167 -1.184
C2 -1.763 1.321 -1.085
C3 -2.799 2.064 -1.991
C4 -2.079 1.881 0.339
O5 -1.197 1.135 1.315
C6 0.004 1.742 1.452
O7 0.417 2.740 0.913
C8 0.888 0.877 2.290
C9 1.411 -0.333 1.400
C10 2.330 -0.117 0.476
C11 2.736 -1.112 -0.371
C12 2.243 -2.446 -0.234
N13 2.623 -3.395 -1.122
C14 1.318 -2.668 0.750
C15 0.886 -1.502 1.523
H16 -2.852 -0.565 -0.965
H17 -1.050 -0.581 -0.551
H18 -1.472 -0.446 -2.204
H19 -0.709 1.726 -1.239
H20 -3.804 1.694 -1.825
H21 -2.513 1.730 -3.013
H22 -2.727 3.203 -1.974
H23 -3.122 1.450 0.572
H24 -2.011 2.841 0.446
H25 1.729 1.461 2.598
H26 0.337 0.514 3.140
H27 2.857 0.912 0.338
H28 3.510 -0.933 -1.052
H29 2.497 -4.327 -0.739
H30 3.539 -3.410 -1.449
H31 0.928 -3.633 0.936
H32 0.080 -1.699 2.385

Forces:
C1 340.8 -24.8 -91.2
C2 -29.3 321.4 120.4
C3 170.7 13.5 -117.8
C4 -143.8 -868.0 -38.8
O5 -41.4 223.2 -86.8
C6 49.9 -99.9 4.6
O7 -88.2 16.2 -17.7
C8 56.0 -131.6 -94.8
C9 -167.7 521.8 310.8
C10 397.4 282.8 -311.9
C11 -48.3 -129.0 68.7
C12 20.6 238.2 31.7
N13 -92.5 -252.6 -8.6
C14 -60.1 251.0 110.2
C15 -341.6 -710.1 217.7
H16 -44.3 -26.2 7.3
H17 -121.7 -2.0 -7.5
H18 -111.8 7.6 80.9
H19 -116.2 -82.7 -47.0
H20 -16.8 19.0 26.1
H21 -43.9 47.0 29.5
H22 -18.5 -152.9 21.1
H23 138.5 99.9 5.9
H24 55.9 528.8 61.2
H25 43.6 32.0 26.9
H26 -7.7 -29.4 30.1
H27 -116.9 -177.3 37.9
H28 83.0 26.6 -100.6
H29 -39.7 12.2 -19.8
H30 165.0 75.7 -62.6
H31 -45.6 -70.5 18.8
H32 174.3 40.0 -204.8

# OCC[C@@H](Br)c1ccncc1

Energy above the relaxed shape: 38.5 kJ/mol

Positions:
O1 -2.652 -0.446 0.581
C2 -1.980 -0.621 -0.662
C3 -0.910 -1.674 -0.458
C4 0.064 -1.273 0.641
Br5 1.371 -2.716 0.879
C6 0.770 0.020 0.369
C7 0.535 1.125 1.177
C8 1.170 2.246 0.806
N9 1.971 2.504 -0.171
C10 2.193 1.432 -0.941
C11 1.625 0.187 -0.718
H12 -3.319 0.233 0.475
H13 -1.528 0.320 -0.989
H14 -2.675 -0.958 -1.435
H15 -1.377 -2.620 -0.187
H16 -0.371 -1.823 -1.395
H17 -0.453 -1.218 1.593
H18 -0.125 1.052 2.030
H19 0.983 3.204 1.488
H20 2.863 1.582 -1.778
H21 1.863 -0.643 -1.369

Forces:
O1 1.2 0.2 -0.6
C2 -0.5 1.8 1.3
C3 -1.5 -1.6 -0.4
C4 1.2 -4.1 -2.0
Br5 -0.4 -0.2 -0.2
C6 -13.9 -42.4 0.9
C7 -60.0 -235.3 -23.1
C8 -102.9 549.9 385.2
N9 97.4 -73.1 -165.0
C10 38.2 -13.9 -59.6
C11 2.2 0.2 -2.0
H12 -0.4 -0.3 -0.1
H13 -0.7 -1.0 0.1
H14 0.1 -0.1 -0.6
H15 0.2 0.5 0.0
H16 0.5 0.6 -0.2
H17 0.7 -0.3 -0.4
H18 9.3 20.7 -3.9
H19 28.0 -196.3 -126.2
H20 0.8 -5.4 -3.2
H21 0.5 0.6 -0.2